Effects of one substituent (computed, gas phase, 298.15 K, ±0.5 kcal/mol)

**Bond dissociation enthalpy**

{"substituent": "phenyl", "molecule": "OCc1cc(-c2ccccc2)no1", "product": "OCc1[c]c(-c2ccccc2)no1 + [H]", "bond_dissociation_enthalpy_kcal_per_mol": 120.8}
{"substituent": "4-pyridyl", "molecule": "OCc1cc(-c2ccncc2)no1", "product": "OCc1[c]c(-c2ccncc2)no1 + [H]", "bond_dissociation_enthalpy_kcal_per_mol": 121.0}
{"substituent": "tert-butyl", "molecule": "CC(C)(C)c1cc(CO)on1", "product": "CC(C)(C)c1[c]c(CO)on1 + [H]", "bond_dissociation_enthalpy_kcal_per_mol": 121.0}
{"substituent": "methyl", "molecule": "Cc1cc(CO)on1", "product": "Cc1[c]c(CO)on1 + [H]", "bond_dissociation_enthalpy_kcal_per_mol": 121.1}
{"substituent": "cyclopropyl", "molecule": "OCc1cc(C2CC2)no1", "product": "OCc1[c]c(C2CC2)no1 + [H]", "bond_dissociation_enthalpy_kcal_per_mol": 121.1}
{"substituent": "amino", "molecule": "Nc1cc(CO)on1", "product": "Nc1[c]c(CO)on1 + [H]", "bond_dissociation_enthalpy_kcal_per_mol": 121.3}
{"substituent": "2-thienyl", "molecule": "OCc1cc(-c2cccs2)no1", "product": "OCc1[c]c(-c2cccs2)no1 + [H]", "bond_dissociation_enthalpy_kcal_per_mol": 121.4}
{"substituent": "benzyl", "molecule": "OCc1cc(Cc2ccccc2)no1", "product": "OCc1[c]c(Cc2ccccc2)no1 + [H]", "bond_dissociation_enthalpy_kcal_per_mol": 121.5}
{"substituent": "H", "molecule": "OCc1ccno1", "product": "OCc1[c]cno1 + [H]", "bond_dissociation_enthalpy_kcal_per_mol": 121.6}
{"substituent": "aminomethyl", "molecule": "NCc1cc(CO)on1", "product": "NCc1[c]c(CO)on1 + [H]", "bond_dissociation_enthalpy_kcal_per_mol": 121.9}
{"substituent": "methoxy", "molecule": "COc1cc(CO)on1", "product": "COc1[c]c(CO)on1 + [H]", "bond_dissociation_enthalpy_kcal_per_mol": 122.1}
{"substituent": "cyanomethyl", "molecule": "N#CCc1cc(CO)on1", "product": "N#CCc1[c]c(CO)on1 + [H]", "bond_dissociation_enthalpy_kcal_per_mol": 122.3}
{"substituent": "hydroxy", "molecule": "OCc1cc(O)no1", "product": "OCc1[c]c(O)no1 + [H]", "bond_dissociation_enthalpy_kcal_per_mol": 122.4}
{"substituent": "fluoro", "molecule": "OCc1cc(F)no1", "product": "OCc1[c]c(F)no1 + [H]", "bond_dissociation_enthalpy_kcal_per_mol": 122.7}
{"substituent": "bromo", "molecule": "OCc1cc(Br)no1", "product": "OCc1[c]c(Br)no1 + [H]", "bond_dissociation_enthalpy_kcal_per_mol": 122.9}
{"substituent": "formyl", "molecule": "O=Cc1cc(CO)on1", "product": "O=Cc1[c]c(CO)on1 + [H]", "bond_dissociation_enthalpy_kcal_per_mol": 123.0}
{"substituent": "trifluoromethyl", "molecule": "OCc1cc(C(F)(F)F)no1", "product": "OCc1[c]c(C(F)(F)F)no1 + [H]", "bond_dissociation_enthalpy_kcal_per_mol": 123.1}
{"substituent": "cyano", "molecule": "N#Cc1cc(CO)on1", "product": "N#Cc1[c]c(CO)on1 + [H]", "bond_dissociation_enthalpy_kcal_per_mol": 124.0}

{"substituent": "H", "molecule": "O=CCC(=O)c1ccccc1", "product": "O=C[CH]C(=O)c1ccccc1 + [H]", "bond_dissociation_enthalpy_kcal_per_mol": 92.0}
{"substituent": "methyl", "molecule": "CC(=O)CC(=O)c1ccccc1", "product": "CC(=O)[CH]C(=O)c1ccccc1 + [H]", "bond_dissociation_enthalpy_kcal_per_mol": 92.3}
{"substituent": "mercapto", "molecule": "O=C(S)CC(=O)c1ccccc1", "product": "O=C(S)[CH]C(=O)c1ccccc1 + [H]", "bond_dissociation_enthalpy_kcal_per_mol": 93.3}
{"substituent": "dimethylphosphino", "molecule": "CP(C)C(=O)CC(=O)c1ccccc1", "product": "CP(C)C(=O)[CH]C(=O)c1ccccc1 + [H]", "bond_dissociation_enthalpy_kcal_per_mol": 95.0}
{"substituent": "phenyl", "molecule": "O=C(CC(=O)c1ccccc1)c1ccccc1", "product": "O=C([CH]C(=O)c1ccccc1)c1ccccc1 + [H]", "bond_dissociation_enthalpy_kcal_per_mol": 95.2}
{"substituent": "methoxy", "molecule": "COC(=O)CC(=O)c1ccccc1", "product": "COC(=O)[CH]C(=O)c1ccccc1 + [H]", "bond_dissociation_enthalpy_kcal_per_mol": 95.6}

**Proton affinity**

{"substituent": "bromo", "molecule": "O=C(CBr)Cc1cccs1", "product": "[OH+]=C(CBr)Cc1cccs1", "proton_affinity_kcal_per_mol": 197.5}
{"substituent": "H", "molecule": "2-(2-oxopropyl)thiophene (CC(=O)Cc1cccs1)", "product": "CC(=[OH+])Cc1cccs1", "proton_affinity_kcal_per_mol": 203.1}
{"substituent": "vinyl", "molecule": "C=CCC(=O)Cc1cccs1", "product": "C=CCC(=[OH+])Cc1cccs1", "proton_affinity_kcal_per_mol": 204.5}
{"substituent": "carboxy", "molecule": "O=C(O)CC(=O)Cc1cccs1", "product": "O=C(O)CC(=[OH+])Cc1cccs1", "proton_affinity_kcal_per_mol": 205.7}
{"substituent": "4-aminophenyl", "molecule": "Nc1ccc(CC(=O)Cc2cccs2)cc1", "product": "Nc1ccc(CC(=[OH+])Cc2cccs2)cc1", "proton_affinity_kcal_per_mol": 211.8}
{"substituent": "methoxymethyl", "molecule": "COCCC(=O)Cc1cccs1", "product": "COCCC(=[OH+])Cc1cccs1", "proton_affinity_kcal_per_mol": 213.6}
{"substituent": "trimethylsilyl", "molecule": "C[Si](C)(C)CC(=O)Cc1cccs1", "product": "C[Si](C)(C)CC(=[OH+])Cc1cccs1", "proton_affinity_kcal_per_mol": 215.6}